Computed vibrations (gas phase, harmonic)

FC/N=C\C=C/S, C4H6FNS:

Harmonic vibrations (cm^-1): 28, 89, 148, 154, 196, 339, 355, 492, 549, 712, 735, 762, 943, 965, 974, 994, 1034, 1101, 1109, 1236, 1303, 1367, 1418, 1454, 1496, 1614, 1713, 2730, 3068, 3093, 3120, 3201, 3256
Zero-point energy: 250 kJ/mol
Entropy at 298.15 K (vibrations below 60 cm^-1 counted as 60): 375.0 J/(mol K)
Rotational constants (GHz): 6.769, 0.898, 0.797

CC(=O)OCCCCCC(C)C, C10H20O2:

Harmonic vibrations (cm^-1): 24, 30, 36, 54, 80, 102, 105, 144, 168, 199, 228, 250, 253, 269, 334, 392, 418, 434, 457, 529, 608, 647, 737, 771, 830, 861, 908, 929, 936, 968, 969, 981, 1019, 1051, 1057, 1073, 1083, 1103, 1108, 1168, 1185, 1205, 1226, 1252, 1284, 1290, 1297, 1330, 1335, 1338, 1368, 1378, 1399, 1406, 1408, 1418, 1422, 1429, 1482, 1482, 1485, 1488, 1495, 1497, 1502, 1511, 1514, 1518, 1518, 1798, 3001, 3009, 3014, 3020, 3025, 3028, 3032, 3041, 3056, 3060, 3066, 3072, 3089, 3096, 3101, 3110, 3111, 3117, 3141, 3182
Zero-point energy: 759 kJ/mol
Entropy at 298.15 K (vibrations below 60 cm^-1 counted as 60): 523.6 J/(mol K)
Rotational constants (GHz): 2.291, 0.242, 0.234

C[Si](C)(C)C(O)(O)CCN, C6H17NO2Si:

Harmonic vibrations (cm^-1): 43, 63, 108, 130, 145, 154, 162, 184, 186, 197, 220, 247, 268, 286, 300, 320, 376, 412, 450, 524, 632, 680, 702, 702, 711, 760, 764, 784, 854, 856, 866, 869, 885, 942, 989, 1008, 1038, 1103, 1123, 1186, 1282, 1284, 1290, 1298, 1311, 1339, 1394, 1423, 1458, 1463, 1464, 1466, 1471, 1473, 1481, 1485, 1519, 1655, 3010, 3028, 3028, 3029, 3036, 3087, 3107, 3108, 3110, 3115, 3117, 3118, 3121, 3499, 3523, 3588, 3827
Zero-point energy: 611 kJ/mol
Entropy at 298.15 K (vibrations below 60 cm^-1 counted as 60): 494.4 J/(mol K)
Rotational constants (GHz): 1.751, 0.686, 0.684

CC(C)[C@]1(CO)CC[C@H](C(F)(F)F)[C@H](N)O1, C10H18F3NO2:

Harmonic vibrations (cm^-1): 20, 41, 58, 75, 128, 167, 183, 211, 221, 229, 236, 266, 271, 288, 307, 336, 350, 376, 387, 405, 415, 452, 495, 518, 536, 546, 580, 585, 634, 724, 759, 817, 841, 887, 908, 916, 932, 935, 961, 975, 986, 1032, 1066, 1083, 1103, 1121, 1143, 1148, 1167, 1186, 1193, 1206, 1210, 1231, 1246, 1264, 1294, 1304, 1317, 1336, 1361, 1371, 1379, 1393, 1395, 1406, 1421, 1434, 1454, 1462, 1492, 1497, 1504, 1511, 1514, 1521, 1540, 1682, 3016, 3030, 3036, 3039, 3050, 3061, 3064, 3066, 3082, 3100, 3106, 3110, 3119, 3126, 3149, 3519, 3603, 3859
Zero-point energy: 754 kJ/mol
Entropy at 298.15 K (vibrations below 60 cm^-1 counted as 60): 533.3 J/(mol K)
Rotational constants (GHz): 0.856, 0.387, 0.347

CC(C)[C@]1(CO)CC[C@H](C(F)(F)F)[C@@H](N)O1, C10H18F3NO2:

Harmonic vibrations (cm^-1): 41, 60, 93, 122, 140, 161, 190, 200, 225, 235, 257, 263, 282, 324, 329, 352, 369, 375, 403, 427, 475, 478, 494, 547, 566, 577, 608, 647, 715, 721, 786, 826, 879, 894, 908, 933, 943, 962, 977, 1007, 1030, 1035, 1066, 1086, 1104, 1125, 1133, 1138, 1171, 1174, 1195, 1215, 1219, 1233, 1265, 1294, 1303, 1304, 1336, 1354, 1365, 1369, 1390, 1397, 1404, 1410, 1412, 1420, 1461, 1491, 1495, 1498, 1503, 1505, 1508, 1520, 1525, 1643, 3021, 3030, 3032, 3042, 3044, 3058, 3061, 3072, 3087, 3105, 3112, 3116, 3118, 3126, 3128, 3491, 3556, 3577
Zero-point energy: 758 kJ/mol
Entropy at 298.15 K (vibrations below 60 cm^-1 counted as 60): 518.9 J/(mol K)
Rotational constants (GHz): 0.913, 0.348, 0.316